Molecules relaxed and distorted, calculated positions (Å). Atoms in the order of the SMILES, hydrogens last

NC(=O)[C@@H]1CC1=O:

Relaxed:
atom x y z
N1 1.408 1.264 -0.957
C2 0.965 0.127 -0.356
O3 1.599 -0.909 -0.352
C4 -0.367 0.251 0.311
C5 -0.810 -0.979 1.167
C6 -1.440 -0.693 -0.108
O7 -2.251 -0.952 -0.943
H8 0.781 2.030 -1.116
H9 2.217 1.183 -1.546
H10 -0.678 1.236 0.636
H11 -1.352 -0.790 2.083
H12 -0.070 -1.769 1.181

8.527 eV higher:
atom x y z
N1 1.375 1.321 -0.805
C2 0.947 -0.037 -0.271
O3 1.711 -0.872 -0.278
C4 -0.262 0.492 0.164
C5 -0.708 -1.040 1.291
C6 -1.473 -0.505 -0.309
O7 -2.205 -1.035 -1.011
H8 0.820 2.113 -0.898
H9 2.177 1.198 -1.729
H10 -0.676 1.112 0.426
H11 -1.465 -0.810 1.992
H12 -0.004 -1.785 1.271

CN(C)[C@@H]1COO1:

0.344 eV higher:
atom x y z
C1 -1.252 -0.244 -1.440
N2 -0.416 0.372 -0.440
C3 0.951 0.706 -0.986
C4 -0.413 -0.380 0.833
C5 0.422 0.165 1.945
O6 1.350 -0.923 1.794
O7 0.432 -1.559 0.809
H8 -0.825 -1.142 -1.804
H9 -2.209 -0.398 -1.047
H10 -1.311 0.465 -2.288
H11 0.851 1.352 -1.776
H12 1.462 -0.251 -1.243
H13 1.552 1.124 -0.173
H14 -1.437 -0.612 1.043
H15 0.867 1.153 1.862
H16 -0.073 0.125 2.927

Relaxed:
atom x y z
C1 -1.224 -0.212 -1.443
N2 -0.385 0.384 -0.412
C3 0.948 0.670 -0.927
C4 -0.408 -0.348 0.794
C5 0.418 0.167 1.952
O6 1.344 -0.926 1.796
O7 0.417 -1.573 0.821
H8 -0.818 -1.157 -1.821
H9 -2.219 -0.393 -1.042
H10 -1.311 0.482 -2.276
H11 0.854 1.347 -1.773
H12 1.466 -0.237 -1.251
H13 1.554 1.157 -0.169
H14 -1.439 -0.613 1.021
H15 0.898 1.133 1.819
H16 -0.090 0.119 2.914

COCCSC(=O)CP(C)C:

0.449 eV higher:
atom x y z
C1 -3.064 -1.932 -1.746
O2 -3.150 -0.881 -0.814
C3 -2.010 -0.758 -0.096
C4 -2.206 0.448 0.851
S5 -0.808 0.649 1.917
C6 0.317 1.540 0.840
O7 -0.019 1.834 -0.333
C8 1.636 1.770 1.459
P9 3.025 0.684 0.802
C10 2.195 -0.943 0.789
C11 2.930 1.037 -1.014
H12 -3.995 -1.952 -2.349
H13 -2.226 -1.825 -2.452
H14 -2.942 -2.920 -1.248
H15 -1.868 -1.653 0.511
H16 -1.149 -0.602 -0.674
H17 -2.328 1.390 0.266
H18 -3.069 0.291 1.464
H19 1.648 1.677 2.512
H20 1.923 2.800 1.165
H21 2.919 -1.684 0.354
H22 1.304 -0.982 0.166
H23 1.955 -1.237 1.797
H24 3.633 0.401 -1.520
H25 3.314 2.087 -1.161
H26 1.998 0.931 -1.431

Relaxed:
atom x y z
C1 -3.072 -1.947 -1.770
O2 -3.174 -0.875 -0.861
C3 -2.014 -0.756 -0.074
C4 -2.203 0.436 0.839
S5 -0.790 0.665 1.933
C6 0.308 1.515 0.820
O7 -0.006 1.818 -0.307
C8 1.657 1.781 1.419
P9 3.022 0.676 0.792
C10 2.198 -0.965 0.782
C11 2.966 1.047 -1.001
H12 -3.990 -1.972 -2.349
H13 -2.223 -1.810 -2.446
H14 -2.951 -2.899 -1.243
H15 -1.856 -1.666 0.517
H16 -1.134 -0.601 -0.707
H17 -2.330 1.345 0.256
H18 -3.070 0.294 1.481
H19 1.625 1.682 2.504
H20 1.953 2.801 1.171
H21 2.902 -1.685 0.367
H22 1.286 -0.981 0.184
H23 1.959 -1.273 1.799
H24 3.652 0.365 -1.505
H25 3.314 2.064 -1.176
H26 1.968 0.937 -1.422

CC(=O)CSC(=O)COC(C)=O:

1.718 eV higher:
atom x y z
C1 -2.540 0.528 0.298
C2 -2.959 0.240 -1.116
O3 -4.100 -0.019 -1.427
C4 -1.882 0.298 -2.190
S5 -0.660 -1.012 -1.972
C6 0.590 -0.346 -1.137
O7 0.494 1.051 -0.785
C8 1.781 -0.976 -0.744
O9 2.523 -0.425 0.328
C10 1.849 -0.408 1.502
C11 2.655 0.244 2.578
O12 0.742 -0.867 1.617
H13 -2.069 1.509 0.348
H14 -3.410 0.489 0.945
H15 -1.795 -0.195 0.630
H16 -1.339 1.242 -2.141
H17 -2.343 0.163 -3.164
H18 2.452 -0.987 -1.600
H19 1.455 -1.989 -0.517
H20 2.812 1.289 2.316
H21 3.630 -0.231 2.651
H22 2.125 0.173 3.520

Relaxed:
atom x y z
C1 -2.540 0.528 0.298
C2 -2.959 0.240 -1.116
O3 -4.100 -0.019 -1.427
C4 -1.882 0.298 -2.190
S5 -0.660 -1.012 -1.972
C6 0.574 -0.112 -1.079
O7 0.494 1.051 -0.785
C8 1.781 -0.976 -0.744
O9 2.523 -0.425 0.328
C10 1.849 -0.408 1.502
C11 2.655 0.244 2.578
O12 0.742 -0.867 1.617
H13 -2.069 1.509 0.348
H14 -3.410 0.489 0.945
H15 -1.795 -0.195 0.630
H16 -1.339 1.242 -2.141
H17 -2.343 0.163 -3.164
H18 2.452 -0.987 -1.600
H19 1.455 -1.989 -0.517
H20 2.812 1.289 2.316
H21 3.630 -0.231 2.651
H22 2.125 0.173 3.520

COC(=C=O)C[N+](=O)[O-]:

0.160 eV higher:
atom x y z
C1 1.740 0.743 -0.151
O2 0.768 1.038 0.870
C3 -0.270 0.115 0.928
C4 -0.187 -0.748 1.918
O5 -0.223 -1.455 2.814
C6 -1.346 0.072 -0.061
N7 -0.970 -0.623 -1.373
O8 -1.283 -0.060 -2.375
O9 -0.336 -1.629 -1.283
H10 2.497 1.487 -0.017
H11 1.362 0.824 -1.140
H12 2.110 -0.255 0.002
H13 -1.664 1.087 -0.365
H14 -2.218 -0.488 0.278

Relaxed:
atom x y z
C1 1.744 0.727 -0.142
O2 0.757 1.039 0.846
C3 -0.257 0.107 0.922
C4 -0.226 -0.759 1.927
O5 -0.220 -1.484 2.832
C6 -1.345 0.087 -0.073
N7 -0.952 -0.603 -1.373
O8 -1.297 -0.054 -2.408
O9 -0.353 -1.659 -1.291
H10 2.527 1.469 -0.029
H11 1.328 0.792 -1.148
H12 2.146 -0.273 0.021
H13 -1.644 1.089 -0.364
H14 -2.206 -0.475 0.280

CN(C)[C@@H]1C(=O)OC[C@H]1CO:

1.450 eV higher:
atom x y z
C1 1.362 2.045 -0.345
N2 1.102 0.651 -0.168
C3 1.969 -0.054 0.687
C4 -0.347 0.360 0.175
C5 -0.739 0.705 1.549
O6 -0.300 1.490 2.263
O7 -1.826 -0.013 1.786
C8 -2.129 -0.962 0.727
C9 -0.850 -1.057 -0.097
C10 -0.966 -1.442 -1.525
O11 0.218 -1.496 -2.196
H12 2.412 2.112 -0.755
H13 0.702 2.496 -1.140
H14 1.291 2.647 0.479
H15 3.033 0.132 0.378
H16 1.829 -1.071 0.769
H17 1.882 0.400 1.709
H18 -0.967 1.056 -0.565
H19 -2.886 -0.498 0.152
H20 -2.428 -1.894 1.152
H21 -0.257 -1.701 0.464
H22 -1.605 -0.770 -1.980
H23 -1.402 -2.417 -1.605
H24 0.796 -0.659 -1.796

Relaxed:
atom x y z
C1 1.386 2.022 -0.406
N2 1.076 0.604 -0.230
C3 2.003 -0.012 0.714
C4 -0.319 0.395 0.102
C5 -0.784 0.742 1.517
O6 -0.335 1.554 2.273
O7 -1.842 -0.046 1.829
C8 -2.126 -0.944 0.736
C9 -0.835 -1.031 -0.060
C10 -0.975 -1.438 -1.513
O11 0.285 -1.472 -2.150
H12 2.406 2.112 -0.778
H13 0.712 2.448 -1.148
H14 1.295 2.588 0.525
H15 3.016 0.151 0.352
H16 1.837 -1.086 0.760
H17 1.920 0.409 1.721
H18 -0.910 1.033 -0.567
H19 -2.940 -0.522 0.143
H20 -2.447 -1.887 1.168
H21 -0.156 -1.725 0.439
H22 -1.654 -0.740 -2.019
H23 -1.404 -2.437 -1.598
H24 0.791 -0.718 -1.809

CC(C)(C)[C@@H]1NC(=O)[C@@H]1CO:

3.709 eV higher:
atom x y z
C1 0.096 -0.449 -2.046
C2 0.564 -0.568 -0.736
C3 -0.205 -1.669 -0.053
C4 1.989 -1.201 -0.776
C5 0.626 0.622 0.068
N6 1.027 0.603 1.498
C7 0.000 1.367 1.984
O8 -0.292 1.696 3.013
C9 -0.602 1.281 0.590
C10 -2.061 0.845 0.578
O11 -2.813 1.689 1.272
H12 -0.067 -1.128 -2.723
H13 0.603 0.486 -2.516
H14 -0.915 -0.078 -2.052
H15 -1.258 -1.604 -0.209
H16 0.130 -1.839 1.058
H17 0.008 -2.599 -0.521
H18 2.714 -0.479 -1.334
H19 2.082 -1.911 -1.577
H20 2.468 -1.378 0.113
H21 1.270 1.233 -0.551
H22 1.989 0.361 1.929
H23 -0.704 2.358 0.202
H24 -2.151 -0.266 1.050
H25 -2.475 0.752 -0.488
H26 -2.458 1.831 2.325

Relaxed:
atom x y z
C1 0.040 -0.341 -2.125
C2 0.612 -0.650 -0.743
C3 -0.190 -1.767 -0.082
C4 2.064 -1.112 -0.890
C5 0.639 0.653 0.057
N6 1.096 0.559 1.454
C7 0.059 1.279 1.973
O8 -0.221 1.641 3.090
C9 -0.627 1.388 0.610
C10 -2.035 0.817 0.649
O11 -2.859 1.700 1.387
H12 0.048 -1.237 -2.746
H13 0.630 0.425 -2.631
H14 -0.989 0.011 -2.057
H15 -1.261 -1.602 -0.164
H16 0.067 -1.869 0.973
H17 0.033 -2.714 -0.576
H18 2.684 -0.332 -1.336
H19 2.116 -1.992 -1.531
H20 2.491 -1.382 0.077
H21 1.248 1.363 -0.511
H22 1.997 0.349 1.852
H23 -0.686 2.420 0.266
H24 -2.038 -0.175 1.103
H25 -2.471 0.742 -0.346
H26 -2.441 1.830 2.246